**Conformers (calculated, gas phase, atoms numbered as in the SMILES, hydrogens last, ±0.1 kcal/mol)**

CS(=O)(=O)C/C=C\CC(N)=O:

conformer: shape | ΔE (kcal/mol)
1: C1-S2-C5-C6 -52°; S2-C5-C6-C7 -88°; C6-C7-C8-C9 128°; C7-C8-C9-N10 -92°; C8-C9-N10-H21 174°; hydrogen bond N10-H···O3 1.99 Å | 0.00
2: C1-S2-C5-C6 -174°; S2-C5-C6-C7 -93°; C6-C7-C8-C9 127°; C7-C8-C9-N10 -87°; C8-C9-N10-H21 172°; hydrogen bond N10-H···O4 1.99 Å | 0.46
3: C1-S2-C5-C6 -65°; S2-C5-C6-C7 132°; C6-C7-C8-C9 -86°; C7-C8-C9-N10 -106°; C8-C9-N10-H21 -5° | 2.47

NC(=O)c1nn[nH]c1COB(O)[C@H]1CNC[C@@H]2COCC[C@H]21:

1: H23-N1-C2-O3 17°; N1-C2-C4-N5 -11°; N7-C8-C9-O10 105°; C8-C9-O10-B11 131°; C9-O10-B11-O12 13°; B11 on C13 axial; C18 on C17 equatorial; C21 on C22 equatorial; C16 on C17 equatorial; C13 on C22 equatorial | 0.00
2: H23-N1-C2-O3 -180°; N1-C2-C4-N5 0°; N7-C8-C9-O10 1°; C8-C9-O10-B11 -176°; C9-O10-B11-O12 -3°; B11 on C13 axial; C18 on C17 equatorial; C21 on C22 equatorial; C16 on C17 equatorial; C13 on C22 equatorial | 2.36
3: H23-N1-C2-O3 0°; N1-C2-C4-N5 0°; N7-C8-C9-O10 5°; C8-C9-O10-B11 137°; C9-O10-B11-O12 174°; B11 on C13 axial; C18 on C17 equatorial; C21 on C22 equatorial; C16 on C17 equatorial; C13 on C22 equatorial | 3.21
4: H23-N1-C2-O3 -180°; N1-C2-C4-N5 0°; N7-C8-C9-O10 -1°; C8-C9-O10-B11 -176°; C9-O10-B11-O12 -177°; B11 on C13 axial; C18 on C17 equatorial; C21 on C22 equatorial; C16 on C17 equatorial; C13 on C22 equatorial | 4.18
5: H23-N1-C2-O3 0°; N1-C2-C4-N5 1°; N7-C8-C9-O10 -2°; C8-C9-O10-B11 177°; C9-O10-B11-O12 -2° | 7.80